**Computed bonds broken and formed (gas phase, 298.15 K, bond dissociation enthalpies in kJ/mol, ±2 kJ/mol)**

CC=CCOOC + water (O) → COOCC=CCO + hydrogen ([H][H]): ΔH 96.2 kJ/mol
  broken: C-H in CC=CCOOC 365.4, O-H in water (O) 496.4
  formed: C-O in COOCC=CCO 330.2, H-H in hydrogen ([H][H]) 435.4

N#CCOCCN + chlorine (ClCl) → NCl + N#CCOCCCl: ΔH -1.1 kJ/mol
  broken: N-C in N#CCOCCN 365.7, Cl-Cl in chlorine (ClCl) 242.0
  formed: N-Cl in NCl 256.4, C-Cl in N#CCOCCCl 352.4